Geometry (calculated, gas phase, Å, at the energy minimum)

C#C/C=C(/Br)C1CC1, C7H7Br:

15
C#C/C=C(/Br)C1CC1 C7H7Br
C 1.8344 2.3147 0.2919
H -2.6690 -1.2500 0.3541
Br 0.7082 -2.6002 -1.4936
C -0.8229 -0.4017 -0.5388
H 1.9025 3.3198 0.6263
C 1.7383 1.1733 -0.0916
H 2.6472 -0.6419 -0.7752
H -1.1246 -1.7926 1.1568
C -1.6287 -1.0500 0.5567
C -1.1795 0.3739 0.6984
H -1.3687 -0.1669 -1.4435
H -1.9111 1.1599 0.5924
C 1.6986 -0.1693 -0.5612
H -0.3865 0.5801 1.3989
C 0.5617 -0.8492 -0.7714

Rotational constants (GHz): 2.155, 0.918, 0.664

COC(=O)[C@@](O)(C#N)CCl, C5H6ClNO3:

16
COC(=O)[C@@](O)(C#N)CCl C5H6ClNO3
H -0.9161 -2.2673 -2.1332
O -0.3675 -1.2205 1.3795
N 2.9975 0.7853 -0.4332
C -0.2190 1.8948 -0.1827
C -0.0661 -0.5528 0.4260
O 0.6137 1.1571 1.9453
H -1.7678 -2.2330 -0.5610
C -0.8052 -2.1791 -1.0600
Cl -1.9327 1.8361 0.2648
C 0.5675 0.8374 0.5930
O -0.2168 -0.8829 -0.8424
H -0.1410 1.7250 -1.2513
H -0.1444 -2.9489 -0.6725
C 1.9371 0.7974 0.0265
H 0.1673 2.8742 0.0812
H 0.2931 0.3771 2.4201

Rotational constants (GHz): 1.193, 1.103, 0.781

CO[C@@H]1CO[C@H](S)C1, C5H10O2S:

18
CO[C@@H]1CO[C@H](S)C1 C5H10O2S
H 0.3807 -1.2427 -1.8788
H 1.5753 0.4513 -0.6858
C -0.1123 -0.9305 -0.9616
C -0.2789 2.0837 -1.1727
H 0.1442 -2.4397 1.8471
H -0.8567 2.9689 -0.9250
H -1.7014 0.1835 1.3475
O -0.1402 1.3297 0.0123
C 0.9056 -0.4849 1.1712
H -1.1200 -0.5741 -1.1918
S -1.7561 -1.0521 1.8608
H 0.7005 2.3861 -1.5554
C 0.6462 0.1668 -0.1842
H 0.8313 0.2349 1.9800
O -0.1768 -2.0678 -0.1088
C -0.1350 -1.5981 1.2197
H -0.8022 1.5237 -1.9523
H 1.8957 -0.9388 1.1778

Rotational constants (GHz): 2.635, 1.300, 1.110

CC(=O)O[C@@H](C[SiH3])Cc1ccccc1, C11H16O2Si:

30
CC(=O)O[C@@H](C[SiH3])Cc1ccccc1 C11H16O2Si
C -2.4152 0.1964 -2.8189
H 1.5729 0.0790 -1.1542
C -1.9019 -0.6761 -3.7733
H -3.1379 0.9478 -3.1043
H 1.2018 1.2070 4.3726
H 2.1107 -1.0174 0.1059
C 0.4013 0.1784 0.6225
H -1.4645 -0.7891 0.9916
Si 3.0262 1.2486 0.4467
O 0.6839 0.1894 2.0415
H 0.1476 -2.4924 -1.7763
H 0.2470 -0.2522 4.5833
H 2.4087 2.5907 0.4941
C -0.9788 -1.6439 -3.3948
C -2.0044 0.1011 -1.4948
H -0.5085 1.3371 4.8582
H 3.5878 0.9359 1.7738
O -1.1858 1.3945 2.3907
C 1.7340 -0.0073 -0.0776
C -1.0765 -0.8660 -1.1046
C 0.2054 0.7852 4.2581
H -0.0341 1.1443 0.3648
H -0.1546 -1.8882 0.5418
C -0.2038 0.8430 2.8175
H 4.1287 1.2655 -0.5357
H -2.4074 0.7777 -0.7512
C -0.6130 -0.9220 0.3242
H -0.5787 -2.3278 -4.1301
H -2.2211 -0.6034 -4.8032
C -0.5697 -1.7358 -2.0681

Rotational constants (GHz): 0.922, 0.343, 0.281

CC(=O)O[C@@H](C=O)/C=C\c1ccc(N)cc1, C12H13NO3:

29
CC(=O)O[C@@H](C=O)/C=C\c1ccc(N)cc1 C12H13NO3
C 1.5820 -0.4321 -0.6330
H 1.2940 -1.3169 -0.0817
C -2.6078 -0.3332 2.3974
C -3.9177 0.2012 2.8894
C 2.8353 0.1212 -0.4121
H 3.4949 -0.3247 0.3211
H 4.6492 2.7158 -1.2184
C 3.2649 1.2318 -1.1395
H -2.4759 -1.2525 -1.3414
H 2.7417 2.6097 -2.7041
H -4.2474 1.0282 2.2669
H -3.8136 0.5122 3.9225
C -1.1256 -2.3562 0.9935
C 0.7148 0.1106 -1.5871
C -0.6250 -0.4237 -1.8561
C 1.1692 1.2020 -2.3367
H -0.5315 -0.3083 0.8446
C 2.4154 1.7627 -2.1145
O -1.6714 -0.6505 3.0851
O -0.0536 -2.9002 0.9635
H -2.0358 -2.8781 1.3414
O -2.5978 -0.4450 1.0525
H 4.9473 1.5638 -0.0541
H 0.5266 1.6256 -3.0979
N 4.5454 1.7501 -0.9571
C -1.5221 -0.8915 -0.9776
H -4.6658 -0.5873 2.8233
H -0.9327 -0.4029 -2.8960
C -1.3571 -0.9319 0.5061

Rotational constants (GHz): 0.966, 0.250, 0.246

O=C1NC(=O)[C@@H](Oc2ccccc2)[C@@H]1F, C10H8FNO3:

23
O=C1NC(=O)[C@@H](Oc2ccccc2)[C@@H]1F C10H8FNO3
O -1.1675 -2.0674 1.0494
H -2.1466 2.4883 1.9000
C -1.1238 2.2945 1.6099
H -1.3509 -4.0159 -0.7174
H 2.5153 1.5381 0.5822
C 0.6305 -1.7092 -1.9929
C -0.7487 -2.0999 -0.0747
H -1.6008 0.3837 0.7563
H 1.6591 -1.9525 -1.7199
C -0.0429 -0.9758 -0.8469
H -0.3677 4.1187 2.4480
C -0.8242 1.1101 0.9397
C -0.1263 3.2068 1.9224
F 0.6369 -0.9991 -3.1581
C 0.4911 0.8604 0.5725
H 1.9763 3.6342 1.7995
C 1.5025 1.7643 0.8819
C 1.1902 2.9325 1.5601
H -0.8093 -0.3088 -1.2556
O -0.1931 -3.7434 -3.0842
N -0.8359 -3.1783 -0.9406
O 0.9002 -0.2762 -0.0905
C -0.1645 -3.0053 -2.1412

Rotational constants (GHz): 1.465, 0.336, 0.294